# Computed bonds broken and formed (gas phase, 298.15 K, bond dissociation enthalpies in kcal/mol, ±0.5 kcal/mol)

COC(C)(OC)C(C)(C)C + O -> CO + COC(C)(O)C(C)(C)C: ΔH 0.2 kcal/mol
  broken: C-O in COC(C)(OC)C(C)(C)C 79.0, O-H in O 118.6
  formed: C-O in CO 91.8, O-H in COC(C)(O)C(C)(C)C 105.6

C=CCOC(S)C=C + OO -> C=CCOO + C=CC(O)S: ΔH -2.6 kcal/mol
  broken: O-C in C=CCOC(S)C=C 70.4, O-O in OO 50.1
  formed: O-O in C=CCOO 44.6, C-O in C=CC(O)S 78.5